A distorted molecule: calculated positions (Å) and forces (kJ/mol/Å, ±0.9); atoms in the order of the SMILES, hydrogens last

O=C(O)[C@H]1CO1

Energy above the relaxed shape: 152.3 kJ/mol

O1: at (2.028, -0.567, 1.041); force (-22.5, -3.5, 12.0)
C2: at (1.257, -0.265, 0.176); force (-5.2, 11.3, -91.8)
O3: at (1.615, 0.421, -0.919); force (2.1, -4.9, 24.8)
C4: at (-0.205, -0.596, 0.242); force (-142.6, 101.6, -136.9)
C5: at (-1.177, 0.500, 0.250); force (3.8, -126.7, -262.2)
O6: at (-1.178, -0.178, -1.287); force (194.0, 39.0, 508.7)
H7: at (0.838, 0.459, -1.498); force (-16.7, -1.7, -10.0)
H8: at (-0.446, -1.534, 0.720); force (-19.1, -9.1, -38.7)
H9: at (-2.138, 0.341, 0.719); force (6.6, -1.1, -4.8)
H10: at (-0.818, 1.519, 0.203); force (-0.3, -5.0, -1.1)